Calculated electron affinities of radicals (isolated molecules, 298.15 K, ±0.02 eV)

{"radical": "CC(=O)[C](N)CCN", "anion": "CC(=O)[C-](N)CCN", "electron_affinity_ev": 1.130}
{"radical": "CC(=O)C(N)CC[NH]", "anion": "CC(=O)C(N)CC[NH-]", "electron_affinity_ev": 1.243}
{"radical": "CC(=O)CC(C)[NH]", "anion": "CC(=O)CC(C)[NH-]", "electron_affinity_ev": 1.243}
{"radical": "CC#CC([NH])CSC", "anion": "CC#CC([NH-])CSC", "electron_affinity_ev": 1.313}
{"radical": "CC(=O)[C](N)Cc1ccc(Cl)cc1", "anion": "CC(=O)[C-](N)Cc1ccc(Cl)cc1", "electron_affinity_ev": 1.332}
{"radical": "CC(=O)[C](N)CS", "anion": "CC(=O)[C-](N)CS", "electron_affinity_ev": 1.421}
{"radical": "CC(=O)C([NH])CCN", "anion": "CC(=O)C([NH-])CCN", "electron_affinity_ev": 1.464}
{"radical": "CC#CCC([NH])C(F)(F)F", "anion": "CC#CCC([NH-])C(F)(F)F", "electron_affinity_ev": 1.526}
{"radical": "CC(=O)C([NH])Cc1ccc(Cl)cc1", "anion": "CC(=O)C([NH-])Cc1ccc(Cl)cc1", "electron_affinity_ev": 1.623}
{"radical": "CC(=O)[CH]C(C)N", "anion": "CC(=O)[CH-]C(C)N", "electron_affinity_ev": 1.941}
{"radical": "[CH2]C(=O)CC(C)N", "anion": "[CH2-]C(=O)CC(C)N", "electron_affinity_ev": 2.015}
{"radical": "[CH2]C(=O)C(N)CCN", "anion": "[CH2-]C(=O)C(N)CCN", "electron_affinity_ev": 2.085}
{"radical": "[CH2]C(=O)C(N)CS", "anion": "[CH2-]C(=O)C(N)CS", "electron_affinity_ev": 2.173}
{"radical": "[CH2]C(=O)C(N)Cc1ccc(Cl)cc1", "anion": "[CH2-]C(=O)C(N)Cc1ccc(Cl)cc1", "electron_affinity_ev": 2.357}
{"radical": "CC(=O)C(N)C[S]", "anion": "CC(=O)C(N)C[S-]", "electron_affinity_ev": 2.558}